Geometry and vibrations (calculated, isolated molecules, Å, at the energy minimum)

**COC(=O)c1c[nH]c2cc(CO)ccc12, C11H11NO3**

Harmonic vibrations (cm^-1): 17, 48, 77, 104, 113, 158, 178, 225, 248, 268, 280, 327, 348, 397, 428, 446, 459, 503, 560, 620, 631, 673, 756, 766, 792, 810, 825, 849, 864, 878, 942, 970, 981, 1002, 1047, 1085, 1116, 1152, 1169, 1186, 1198, 1212, 1229, 1274, 1297, 1328, 1359, 1374, 1395, 1424, 1449, 1482, 1483, 1496, 1510, 1520, 1545, 1583, 1619, 1677, 1771, 3028, 3064, 3103, 3145, 3173, 3175, 3180, 3219, 3272, 3683, 3830
Zero-point energy: 129.2 kcal/mol
Entropy at 298.15 K (vibrations below 60 cm^-1 counted as 60): 486.1 J/(mol K)
Rotational constants (GHz): 1.742, 0.293, 0.257

26
COC(=O)c1c[nH]c2cc(CO)ccc12
H 2.54 0.83 -4.47
O 0.49 1.07 -2.89
H -1.60 0.42 -1.49
H 3.30 0.42 0.08
H -2.98 -2.94 1.99
C -1.95 -0.65 1.75
C -0.63 -0.64 2.16
N 1.70 -0.14 1.37
C 0.33 -0.25 1.23
H -4.00 -0.80 2.34
O -3.00 -2.54 2.86
C -2.29 -0.27 0.44
H 2.22 -0.35 2.20
H -3.34 -0.28 0.15
C -1.34 0.13 -0.48
C 0.00 0.14 -0.08
C -3.02 -1.13 2.69
C 1.40 0.92 -2.11
C 2.24 0.28 0.19
H -0.36 -0.94 3.16
H 3.96 1.73 -3.87
C 1.24 0.47 -0.73
C 2.89 1.58 -3.77
H -2.87 -0.72 3.69
H 2.37 2.52 -3.95
O 2.69 1.15 -2.43

**O=C[C@]12CC[C@H]1CCN[C@H]2NO, C8H14N2O2**

Harmonic vibrations (cm^-1): 79, 101, 133, 162, 166, 239, 262, 289, 324, 338, 349, 403, 407, 462, 535, 583, 641, 716, 754, 817, 854, 862, 901, 912, 939, 945, 959, 983, 1024, 1034, 1059, 1080, 1114, 1147, 1179, 1193, 1199, 1221, 1234, 1253, 1254, 1274, 1281, 1305, 1338, 1344, 1364, 1384, 1388, 1420, 1431, 1475, 1477, 1489, 1501, 1505, 1510, 1774, 2900, 2940, 2942, 3044, 3050, 3076, 3079, 3093, 3095, 3136, 3149, 3468, 3531, 3840
Zero-point energy: 141.1 kcal/mol
Entropy at 298.15 K (vibrations below 60 cm^-1 counted as 60): 429.1 J/(mol K)
Rotational constants (GHz): 1.193, 0.939, 0.625

26
O=C[C@]12CC[C@H]1CCN[C@H]2NO
C 0.40 1.07 0.41
H 1.23 2.11 -1.10
H -1.58 -2.42 -1.16
H -2.58 -0.32 0.66
N -0.43 2.16 0.88
N 0.76 1.22 -0.99
H -0.01 -0.98 -2.20
C -1.73 -0.48 0.02
C -0.34 -0.53 2.13
C 0.18 -1.49 -0.12
H 2.02 0.36 -2.41
C 0.79 -1.14 -1.47
H 0.86 -2.13 0.46
C -0.34 -0.23 0.65
O -1.27 -0.99 2.74
C 1.62 0.12 -1.42
H 2.48 -0.02 -0.75
H 1.38 -1.99 -1.83
O 0.28 3.39 0.64
H 0.62 -0.33 2.63
H 0.30 3.79 1.51
H -1.83 0.07 -0.92
H -1.59 -2.58 0.61
H 1.30 1.08 1.04
H -1.22 2.22 0.24
C -1.29 -1.95 -0.22

**O=C[C@]12CC[C@H]1CCN[C@@H]2NO, C8H14N2O2**

Harmonic vibrations (cm^-1): 62, 90, 136, 151, 180, 238, 262, 275, 323, 340, 372, 398, 434, 471, 552, 613, 617, 676, 760, 794, 836, 896, 898, 920, 928, 953, 960, 975, 1033, 1039, 1065, 1092, 1114, 1138, 1154, 1185, 1198, 1209, 1228, 1255, 1267, 1275, 1297, 1323, 1355, 1361, 1376, 1385, 1404, 1410, 1420, 1476, 1481, 1490, 1495, 1510, 1515, 1761, 2900, 2948, 2970, 3036, 3056, 3065, 3069, 3084, 3099, 3123, 3139, 3464, 3526, 3832
Zero-point energy: 141.1 kcal/mol
Entropy at 298.15 K (vibrations below 60 cm^-1 counted as 60): 431.3 J/(mol K)
Rotational constants (GHz): 1.097, 0.950, 0.683

26
O=C[C@]12CC[C@H]1CCN[C@@H]2NO
N 1.25 -0.58 -1.04
H -0.66 1.14 2.92
C -1.32 1.18 -1.26
C -0.78 0.41 -0.09
C -0.48 0.54 2.04
C -1.68 0.19 1.13
H -0.17 2.28 0.81
H -0.28 -2.82 -2.78
H 2.06 -0.91 0.89
H 0.08 -0.36 2.33
C 2.10 -0.18 0.07
N -0.88 -1.45 -1.62
O -0.39 -2.79 -1.83
H -1.82 -1.59 -1.25
H -2.46 0.95 1.17
H -0.03 -1.58 0.30
C 0.17 1.25 0.83
H -2.14 -0.79 1.25
C -0.08 -0.87 -0.55
C 1.67 1.19 0.56
O -2.43 1.66 -1.29
H 2.21 1.46 1.47
H 3.13 -0.14 -0.28
H -0.61 1.33 -2.09
H 1.92 1.92 -0.21
H 1.61 -1.42 -1.47

**O=C[C@]12CC[C@@H]1CCN[C@@H]2NO, C8H14N2O2**

Harmonic vibrations (cm^-1): 76, 118, 150, 172, 215, 246, 259, 297, 317, 339, 352, 421, 440, 470, 517, 561, 598, 697, 764, 794, 813, 868, 898, 910, 918, 930, 962, 995, 1013, 1053, 1059, 1089, 1129, 1146, 1170, 1183, 1186, 1212, 1222, 1245, 1253, 1270, 1272, 1315, 1326, 1342, 1349, 1392, 1404, 1414, 1435, 1477, 1481, 1498, 1507, 1512, 1515, 1755, 2949, 2978, 2981, 2990, 3047, 3076, 3085, 3089, 3098, 3146, 3158, 3467, 3540, 3840
Zero-point energy: 141.2 kcal/mol
Entropy at 298.15 K (vibrations below 60 cm^-1 counted as 60): 424.5 J/(mol K)
Rotational constants (GHz): 1.293, 0.838, 0.667

26
O=C[C@]12CC[C@@H]1CCN[C@@H]2NO
H -0.47 4.04 -0.65
C -0.13 -0.65 -1.72
H 2.51 -0.28 -1.58
C 1.85 -1.65 0.11
H 0.34 1.66 0.78
C -1.59 -0.27 1.42
H 2.62 0.42 0.06
H -2.10 1.52 0.56
C 2.08 -0.27 -0.59
N -1.54 0.72 0.33
C -0.79 -1.53 1.08
H 0.92 -0.40 1.54
C 0.55 -0.04 -0.51
H -0.89 1.85 -1.82
H 2.60 -2.00 0.81
H 1.64 -2.42 -0.63
H -2.64 -0.50 1.59
H -1.21 -0.45 -1.80
H -0.77 -2.19 1.95
H -1.26 -2.08 0.26
O -1.06 3.30 -0.55
O 0.44 -1.31 -2.56
C 0.57 -1.02 0.70
C -0.20 1.20 -0.05
H -1.18 0.14 2.35
N -0.29 2.21 -1.09

**O=C(O)[C@H]1CCN[C@@H]1S(=O)(=O)Nc1cc[nH]c1, C9H13N3O4S**

Harmonic vibrations (cm^-1): 28, 33, 34, 40, 57, 113, 138, 161, 174, 250, 255, 291, 299, 343, 367, 397, 444, 490, 528, 535, 568, 606, 626, 639, 648, 663, 684, 703, 761, 762, 774, 797, 846, 857, 898, 901, 921, 927, 955, 977, 993, 997, 1055, 1081, 1086, 1115, 1142, 1164, 1166, 1194, 1197, 1223, 1247, 1251, 1291, 1319, 1329, 1336, 1362, 1364, 1372, 1409, 1434, 1461, 1473, 1483, 1497, 1514, 1535, 1625, 1811, 3050, 3074, 3097, 3116, 3126, 3135, 3250, 3278, 3289, 3534, 3574, 3694, 3768
Zero-point energy: 148.7 kcal/mol
Entropy at 298.15 K (vibrations below 60 cm^-1 counted as 60): 532.3 J/(mol K)
Rotational constants (GHz): 0.655, 0.315, 0.286

30
O=C(O)[C@H]1CCN[C@@H]1S(=O)(=O)Nc1cc[nH]c1
O -3.17 -2.51 0.50
H -3.91 -2.57 -0.13
H -0.83 4.22 -2.20
N -0.18 3.62 -1.73
S 0.01 0.63 1.61
H -1.26 -1.66 1.76
C -0.05 -0.58 0.29
O -2.29 -1.46 -1.27
C 0.78 2.42 -0.15
C -0.28 3.24 -0.42
N 1.30 -1.08 0.05
H -0.16 -3.38 -0.47
C -2.19 -1.86 -0.14
H 1.43 -1.19 -0.94
H 1.20 3.27 -3.32
O 0.63 0.03 2.75
N 1.05 1.78 1.09
H 1.57 -2.24 1.77
C -0.95 -1.75 0.72
H -0.44 -0.05 -0.58
C 1.56 2.30 -1.34
O -1.29 1.21 1.70
C -0.05 -2.99 0.54
H -1.09 3.55 0.21
C 1.35 -2.40 0.71
H 2.46 1.73 -1.47
H -0.28 -3.77 1.26
H 2.14 -3.00 0.27
H 2.00 1.45 1.18
C 0.94 3.07 -2.29

**O=[N+]([O-])/C=C/[N+](=O)[O-], C2H2N2O4**

Harmonic vibrations (cm^-1): 42, 120, 157, 168, 298, 421, 578, 640, 707, 765, 790, 896, 959, 982, 1010, 1214, 1269, 1382, 1386, 1598, 1604, 1711, 3270, 3277
Zero-point energy: 36.1 kcal/mol
Entropy at 298.15 K (vibrations below 60 cm^-1 counted as 60): 352.9 J/(mol K)
Rotational constants (GHz): 6.258, 1.055, 0.903

10
O=[N+]([O-])/C=C/[N+](=O)[O-]
O -1.50 -1.92 1.49
N 1.25 1.32 -0.45
C 0.17 0.34 -0.54
H 0.28 -0.25 1.51
O 1.80 1.48 0.63
O -1.81 -1.47 -0.62
C -0.17 -0.34 0.54
N -1.25 -1.32 0.45
O 1.51 1.91 -1.49
H -0.27 0.25 -1.52